Calculated reaction enthalpies from bond strengths (isolated molecules, 298.15 K, bond dissociation enthalpies in kJ/mol, machine-learned potential, ±2 kJ/mol):

O=[N+]([O-])CCCCCl + hydrogen chloride, Cl → O=[N+]([O-])CCl + CCCCl; broken C-C in O=[N+]([O-])CCCCCl 383, Cl-H in hydrogen chloride, Cl 431; formed C-Cl in O=[N+]([O-])CCl 323, C-H in CCCCl 426; ΔH 814 - 749 = 65 kJ/mol

OCCCCCCO + chloromethane, CCl → CC(CCO)CCCO + hydrogen chloride, Cl; broken C-H in OCCCCCCO 399, C-Cl in chloromethane, CCl 350; formed C-C in CC(CCO)CCCO 356, H-Cl in hydrogen chloride, Cl 431; ΔH 749 - 787 = -38 kJ/mol